Conformers, computed (isolated molecules, atoms numbered as in the SMILES, hydrogens last, from a machine-learned potential, ±0.1 kcal/mol)

CC[C@H](C=O)N=O:

| conformer | shape | energy above the lowest (kcal/mol) |
| --- | --- | --- |
| 1 | C1-C2-C3-C4 -176°; C2-C3-C4-O5 98°; C2-C3-N6-O7 -107° | 0.00 |
| 2 | C1-C2-C3-C4 -68°; C2-C3-C4-O5 102°; C2-C3-N6-O7 -100° | 0.05 |
| 3 | C1-C2-C3-C4 -76°; C2-C3-C4-O5 4°; C2-C3-N6-O7 -164° | 0.21 |
| 4 | C1-C2-C3-C4 -69°; C2-C3-C4-O5 97°; C2-C3-N6-O7 66° | 0.59 |
| 5 | C1-C2-C3-C4 -171°; C2-C3-C4-O5 31°; C2-C3-N6-O7 90° | 1.02 |

CC[C@H](CC=O)N=O:

| conformer | shape | energy above the lowest (kcal/mol) |
| --- | --- | --- |
| 1 | C1-C2-C3-C4 56°; C2-C3-C4-C5 165°; C3-C4-C5-O6 -19°; C2-C3-N7-O8 131° | 0.00 |
| 2 | C1-C2-C3-C4 -175°; C2-C3-C4-C5 74°; C3-C4-C5-O6 3°; C2-C3-N7-O8 -120° | 0.45 |
| 3 | C1-C2-C3-C4 -174°; C2-C3-C4-C5 176°; C3-C4-C5-O6 -3°; C2-C3-N7-O8 -99° | 0.67 |
| 4 | C1-C2-C3-C4 -175°; C2-C3-C4-C5 73°; C3-C4-C5-O6 -112°; C2-C3-N7-O8 -123° | 1.42 |
| 5 | C1-C2-C3-C4 47°; C2-C3-C4-C5 64°; C3-C4-C5-O6 5°; C2-C3-N7-O8 -124° | 1.69 |